Bonds broken and formed (computed, isolated molecules, 298.15 K, bond dissociation enthalpies in kcal/mol, ±0.6 kcal/mol)

CP(C)CC(=O)ON=CC(F)(F)F + O → O=C(CO)ON=CC(F)(F)F + CPC
Broken: C-P in CP(C)CC(=O)ON=CC(F)(F)F 71.1, O-H in O 118.6
Formed: C-O in O=C(CO)ON=CC(F)(F)F 90.4, P-H in CPC 80.1
ΔH = 189.7 - 170.5 = 19.2 kcal/mol